Computed geometry and vibrations (gas phase, Å, at the energy minimum)

CSC(=O)CC(=O)C=O, C5H6O3S

15
C5H6O3S
O -0.20 -2.13 -1.47
C -0.13 -1.24 -2.28
H 1.81 -0.52 2.31
H -1.95 -0.33 -0.32
H 0.34 -1.36 -3.27
O -0.84 0.90 -2.96
S -0.45 0.19 2.01
H -1.66 1.40 -0.60
H 1.08 0.15 3.79
H 1.65 1.24 2.50
O 1.12 0.50 -0.08
C -1.21 0.41 -0.63
C -0.02 0.38 0.32
C 1.20 0.28 2.72
C -0.74 0.13 -2.03

Harmonic vibrations (cm^-1): 24, 61, 101, 111, 120, 127, 212, 258, 294, 454, 477, 514, 536, 586, 737, 786, 832, 932, 975, 984, 1010, 1056, 1166, 1273, 1333, 1358, 1363, 1440, 1469, 1479, 1727, 1768, 1780, 2995, 3067, 3069, 3132, 3169, 3171
Zero-point energy: 65.7 kcal/mol
Entropy at 298.15 K (vibrations below 60 cm^-1 counted as 60): 426.3 J/(mol K)
Rotational constants (GHz): 2.755, 0.794, 0.738

CSC(=O)CC(=O)CCl, C5H7ClO2S

16
C5H7ClO2S
C -0.68 1.22 -0.18
C 0.30 0.12 -0.56
H -1.69 0.93 -0.50
H 1.26 -2.31 -3.11
H 1.30 -2.48 -1.33
C -0.68 1.51 1.30
C -0.79 0.35 2.28
H 0.20 -0.07 2.43
O 1.26 -0.16 0.12
H -1.19 0.72 3.22
H 2.26 -1.21 -2.13
S -0.07 -0.66 -2.09
Cl -1.84 -0.95 1.68
O -0.57 2.63 1.73
C 1.34 -1.78 -2.17
H -0.41 2.13 -0.70

Harmonic vibrations (cm^-1): 31, 55, 67, 106, 110, 150, 219, 240, 287, 398, 467, 486, 517, 564, 736, 750, 791, 833, 914, 954, 984, 990, 1052, 1170, 1179, 1262, 1295, 1340, 1358, 1439, 1454, 1468, 1479, 1730, 1777, 3065, 3067, 3100, 3123, 3168, 3170, 3178
Zero-point energy: 72.2 kcal/mol
Entropy at 298.15 K (vibrations below 60 cm^-1 counted as 60): 437.5 J/(mol K)
Rotational constants (GHz): 1.769, 0.733, 0.613